**Bonds broken and formed, computed (isolated molecules, 298.15 K, bond dissociation enthalpies in kJ/mol, from a machine-learned potential, ±2 kJ/mol)**

C#CCCS(=O)(=O)O + F -> O=S(=O)(O)CF + C#CC; broken C-C in C#CCCS(=O)(=O)O 344, F-H in F 570; formed C-F in O=S(=O)(O)CF 455, C-H in C#CC 383; ΔH 914 - 838 = 76 kJ/mol

C=C(C)CS(=O)(=O)O + Cl -> CCl + C=CCS(=O)(=O)O; broken C-C in C=C(C)CS(=O)(=O)O 427, Cl-H in Cl 431; formed C-Cl in CCl 350, C-H in C=CCS(=O)(=O)O 461; ΔH 858 - 811 = 47 kJ/mol